# Computed geometry (isolated molecules, Å, at the energy minimum)

## C[C@@]1(/N=N/[C@H]2C[C@@](S)(CN)S2)CCC[C@@H](CCS(N)(=O)=O)CC1, C14H28N4O2S3

Rotational constants (GHz): 0.575, 0.058, 0.056

51
C[C@@]1(/N=N/[C@H]2C[C@@](S)(CN)S2)CCC[C@@H](CCS(N)(=O)=O)CC1 C14H28N4O2S3
H 0.964 -1.225 1.393
H 0.803 3.120 -1.488
H -0.948 -2.276 3.771
C -0.724 0.491 -1.965
H -0.295 -3.162 6.482
C 1.315 1.346 0.356
O 3.020 -1.470 -5.589
C -1.048 0.857 -0.516
N -0.547 0.991 1.795
C 0.039 0.511 0.513
C 1.168 2.246 -2.033
O 2.015 0.549 -6.654
C -1.675 -1.064 5.363
S -2.383 -1.340 7.000
H 0.718 -2.444 5.429
C -0.012 1.582 -2.766
C -2.522 -0.264 4.357
H 1.362 -0.795 -3.519
H 0.916 -1.250 -0.368
N -0.097 -3.042 5.497
S 1.938 -0.551 -5.744
H -0.549 -1.578 0.565
S -0.333 0.200 5.274
C -1.214 -2.424 4.818
H -3.277 0.333 4.862
H 2.044 0.966 1.076
N 0.594 -1.421 -6.137
H 1.085 2.372 0.655
H -1.949 0.321 -0.206
H 0.658 1.904 -4.791
H 2.474 0.549 -3.810
C 0.384 1.063 -4.154
H -0.752 2.368 -2.948
H -2.458 -0.051 7.347
C 1.546 0.081 -4.139
H -1.280 1.923 -0.438
H 1.855 2.638 -2.786
H -1.594 1.696 3.742
H 0.814 -2.404 -6.210
H -2.071 -3.103 4.848
H -0.482 0.579 -4.613
H 2.078 0.362 -1.421
N -0.804 0.098 2.613
H -0.145 -0.434 -1.985
H 0.166 -1.060 -6.978
H -1.656 0.261 -2.485
C 1.942 1.376 -1.037
H 2.945 1.790 -0.931
C -1.388 0.633 3.842
C 0.358 -0.975 0.525
H -2.997 -0.875 3.587

## C[C@@]1(/N=N/[C@H]2C[C@@](S)(CN)S2)CCC[C@H](CCS(N)(=O)=O)CC1, C14H28N4O2S3

Rotational constants (GHz): 0.478, 0.055, 0.052

51
C[C@@]1(/N=N/[C@H]2C[C@@](S)(CN)S2)CCC[C@H](CCS(N)(=O)=O)CC1 C14H28N4O2S3
S 5.326 1.140 -4.131
H -2.429 -1.154 -0.502
C -1.808 0.780 -2.073
H -1.855 0.069 -2.898
H 5.215 3.883 -4.688
H -0.723 0.470 2.792
C -2.065 -1.961 4.431
C -0.896 0.269 -0.970
H 5.396 0.867 -5.444
H 3.928 4.536 -3.929
H -2.016 -0.963 4.862
C -1.337 -1.133 -0.539
H -1.462 1.733 -2.465
H -2.677 -1.608 1.760
H 0.114 1.132 0.725
H -2.910 0.888 0.701
C 3.460 2.953 -5.112
H -1.161 -3.174 2.923
N -2.618 -2.750 6.918
H -3.106 -2.207 4.217
C 2.245 0.615 -2.724
C -0.780 -1.636 0.792
C -1.687 0.195 2.350
H -3.166 -3.570 7.134
N 0.520 0.118 -1.392
H 0.237 -1.265 0.942
H -1.049 -1.815 -1.342
C -1.654 -1.293 2.003
N 4.240 4.132 -4.804
S -1.544 -3.068 5.709
O -1.780 -4.406 5.264
H -2.147 2.148 1.635
S 3.165 2.173 -2.416
H -0.795 2.268 -0.242
N 0.829 0.763 -2.404
H 2.863 -0.252 -4.673
H -2.814 0.908 -1.674
C 2.541 0.684 -4.224
C -0.832 1.268 0.195
H 2.405 3.230 -5.119
H 2.677 -0.226 -2.186
H -2.145 -2.378 7.729
O -0.251 -2.650 6.154
C -1.181 -2.119 3.202
H -0.701 -2.724 0.743
C -1.977 1.161 1.202
H 3.716 2.609 -6.118
H 1.660 1.062 -4.743
H -0.158 -1.835 3.457
C 3.624 1.779 -4.153
H -2.438 0.355 3.127

## C[C@@]1(/N=N/C2CCCCC2)CC[C@H](S(C)(=O)=O)[C@@]2(Br)SCC[C@@H]21, C16H27BrN2O2S2

Rotational constants (GHz): 0.308, 0.132, 0.119

50
C[C@@]1(/N=N/C2CCCCC2)CC[C@H](S(C)(=O)=O)[C@@]2(Br)SCC[C@@H]21 C16H27BrN2O2S2
H -1.277 -0.259 -2.269
H -0.264 -3.934 -0.330
H -2.623 -1.511 -3.964
H 0.386 -2.005 -1.720
C 1.883 0.891 1.445
C -1.868 -2.031 -3.373
C 3.240 0.599 0.827
H -1.094 3.618 -1.269
H 4.587 2.047 1.740
H -3.267 -3.459 -2.586
O 0.463 5.083 0.549
H -1.943 -3.401 -0.333
H -2.445 -4.004 -4.038
H 3.110 0.228 -0.187
C -2.301 -3.467 -3.100
H -0.337 -4.279 -2.781
H 3.786 -0.151 1.396
Br 0.954 1.774 -1.181
C -0.957 1.530 1.505
S 2.765 3.292 0.810
H -0.185 0.559 3.258
H -2.448 3.245 -0.144
C 3.996 1.931 0.833
N -0.461 -1.286 0.055
H -2.549 -1.204 -1.500
H -1.267 1.259 0.495
H -0.950 -2.038 -3.968
H 1.777 -0.883 3.465
C -1.026 -3.433 -0.929
C -1.619 -1.277 -2.071
S -0.604 4.221 0.966
H 0.408 2.887 2.467
H -1.168 -0.484 2.235
C 1.367 2.162 0.739
C 0.101 2.633 1.445
H -1.827 1.911 2.039
C 1.460 -1.327 2.522
C 0.874 -0.255 1.602
N 0.703 -0.944 0.300
H -2.107 4.934 -0.600
H -1.612 -5.204 -2.009
C -1.671 3.954 -0.415
H 0.700 -2.081 2.728
C -0.411 0.299 2.221
C -0.587 -2.002 -1.217
C -1.278 -4.190 -2.230
H 4.652 2.035 -0.027
H 2.312 -1.819 2.057
H 2.066 1.241 2.470
O -1.442 4.594 2.071

## C[C@@]1(/N=N/C2CCCCC2)CC[C@H](S(C)(=O)=O)[C@]2(Br)SCC[C@H]21, C16H27BrN2O2S2

Rotational constants (GHz): 0.295, 0.120, 0.103

50
C[C@@]1(/N=N/C2CCCCC2)CC[C@H](S(C)(=O)=O)[C@]2(Br)SCC[C@H]21 C16H27BrN2O2S2
C 4.744 -0.762 1.732
C -1.780 0.995 1.103
C -0.900 0.714 -3.071
H -5.259 -2.320 0.352
H -2.160 -0.175 -4.631
Br -3.115 2.927 -1.582
H 1.081 3.380 -0.787
H -1.321 3.001 0.428
C -1.934 -0.280 -3.573
C -1.111 0.761 -1.570
H 5.082 -2.729 2.558
C 0.423 2.834 -1.466
C 3.597 0.218 1.506
S -3.362 -1.050 0.517
C -4.994 -1.360 -0.088
H -0.037 2.204 1.327
H 5.183 -1.031 0.767
C -0.814 2.050 0.580
H -1.633 -1.304 -3.360
H 2.754 -3.560 2.181
H 3.943 1.106 0.974
S -3.454 0.087 -2.636
H -3.854 1.231 0.434
H -0.979 -0.268 -1.206
C 1.975 -1.699 1.425
O -2.429 -1.909 -0.156
H 1.541 -1.405 2.385
H 2.825 -0.702 -0.290
C -2.961 0.679 0.144
C 2.476 -0.446 0.716
H -0.368 3.504 -1.793
H -1.211 0.079 1.277
H 3.499 -3.024 0.686
H 3.195 0.550 2.467
C -2.601 0.998 -1.322
N 1.354 0.491 0.608
H 5.532 -0.282 2.314
H 3.903 -1.767 3.435
H -1.070 1.698 -3.511
C -0.149 1.629 -0.730
H -2.189 1.287 2.066
C 4.257 -2.026 2.432
N 1.019 0.707 -0.561
C 3.121 -2.680 1.653
H -4.999 -1.409 -1.169
H 1.179 -2.158 0.837
O -3.463 -1.106 1.948
H 0.111 0.389 -3.314
H 1.010 2.522 -2.328
H -5.657 -0.586 0.290

## C[C@@]1(NC(=O)[C@H]2CCCC[C@@H]2C(F)(F)F)C[C@@H]1O, C12H18F3NO2

Rotational constants (GHz): 0.643, 0.296, 0.236

36
C[C@@]1(NC(=O)[C@H]2CCCC[C@@H]2C(F)(F)F)C[C@@H]1O C12H18F3NO2
H -2.346 1.834 2.908
C 0.542 -2.595 -2.351
H -0.010 -3.221 -3.036
H 3.120 -2.548 -1.599
F 1.689 -0.856 2.191
H 0.898 1.036 0.665
C 0.394 -1.209 2.115
H -0.713 0.339 4.030
C -1.297 2.136 2.980
C 0.554 -1.105 -2.598
H -1.520 -0.408 1.808
H 0.616 1.210 3.281
N 0.634 -0.266 -1.441
H 0.226 0.419 -4.066
C -0.423 0.899 3.142
H 2.076 -2.061 -3.881
H 0.118 3.273 1.831
C -1.015 2.013 0.503
C -0.424 -0.102 -0.609
F 0.301 -2.101 1.118
H -0.172 -1.217 -4.609
C -0.908 2.907 1.728
H 1.558 -0.067 -1.094
O 2.860 -1.705 -1.974
C -0.207 -0.533 -3.761
C 1.788 -1.917 -2.847
H -1.248 -0.378 -3.484
H 0.530 -2.900 -1.315
F 0.103 -1.865 3.245
O -1.535 -0.544 -0.847
C -0.157 0.748 0.626
H -2.052 1.697 0.361
H -1.547 3.782 1.602
C -0.507 -0.011 1.914
H -0.719 2.551 -0.399
H -1.206 2.766 3.866